# Conformers of N[C@H]1CCCCCc2ccccc21 (computed, isolated molecules, atoms numbered as in the SMILES, hydrogens last, ±0.1 kcal/mol)

conformer: shape; energy above the lowest (kcal/mol)
1: H14-N1-C2-C3 178°; 0.00
2: H14-N1-C2-C3 -53°; 0.89
3: H14-N1-C2-C3 65°; 2.11
4: H14-N1-C2-C3 -66°; 3.73
5: H14-N1-C2-C3 57°; 6.55